Calculated conformers of C#CC[C@@H]1C(=O)NC(=O)[C@@H]1c1ccccc1 (gas phase, atoms numbered as in the SMILES, hydrogens last, from a machine-learned potential, ±0.1 kcal/mol)

conformer: shape, relative energy (kcal/mol)
1: C2-C3-C4-C5 -169°; C8-C10-C11-C12 -44°, 0.00
2: C2-C3-C4-C5 55°; C8-C10-C11-C12 -20°, 0.48
3: C2-C3-C4-C5 -65°; C8-C10-C11-C12 156°, 2.63